**Bonds broken and formed, computed (gas phase, 298.15 K, bond dissociation enthalpies in kcal/mol, from a machine-learned potential, ±0.5 kcal/mol)**

CCC1CCCCC1CC + ClCl -> Cl + CCC1CCC(Cl)CC1CC: ΔH -32.4 kcal/mol
  broken: H-C in CCC1CCCCC1CC 99.2, Cl-Cl in ClCl 57.8
  formed: H-Cl in Cl 103.0, C-Cl in CCC1CCC(Cl)CC1CC 86.4

COC1CSCS1 + [H][H] -> C + OC1CSCS1: ΔH -24.0 kcal/mol
  broken: C-O in COC1CSCS1 81.8, H-H in [H][H] 104.1
  formed: C-H in C 104.7, O-H in OC1CSCS1 105.2